## Calculated vibrations (isolated molecules, harmonic)

### C=CC/C(=N/C)c1ccc(C#N)cc1, C12H12N2

Vibrational wavenumbers, cm⁻¹: 28, 40, 55, 77, 109, 137, 148, 188, 229, 247, 303, 335, 390, 403, 416, 471, 540, 546, 578, 603, 628, 666, 716, 776, 806, 858, 864, 901, 940, 948, 978, 992, 1015, 1027, 1042, 1077, 1117, 1128, 1136, 1178, 1200, 1219, 1240, 1298, 1306, 1319, 1324, 1337, 1431, 1440, 1455, 1474, 1493, 1511, 1543, 1602, 1657, 1688, 1709, 2281, 3025, 3042, 3100, 3108, 3117, 3142, 3154, 3188, 3190, 3210, 3211, 3237
Zero-point energy: 5.696 eV
Entropy at 298.15 K (vibrations below 60 cm^-1 counted as 60): 489.9 J/(mol K)
Rotational constants (GHz): 1.117, 0.425, 0.352

### C=CC/C(=N\C)c1ccc(C#N)cc1, C12H12N2

Vibrational wavenumbers, cm⁻¹: 42, 57, 74, 99, 108, 135, 144, 189, 213, 286, 308, 354, 407, 410, 435, 502, 534, 550, 561, 567, 641, 662, 733, 764, 808, 854, 868, 912, 944, 952, 979, 1002, 1016, 1025, 1040, 1067, 1100, 1112, 1130, 1161, 1196, 1209, 1222, 1316, 1320, 1324, 1336, 1370, 1432, 1435, 1455, 1483, 1504, 1524, 1545, 1604, 1656, 1685, 1692, 2279, 3017, 3045, 3078, 3085, 3135, 3145, 3159, 3198, 3204, 3213, 3222, 3240
Zero-point energy: 5.708 eV
Entropy at 298.15 K (vibrations below 60 cm^-1 counted as 60): 484.4 J/(mol K)
Rotational constants (GHz): 1.625, 0.357, 0.312

### C=CC/C(CB(O)O)=N/C, C6H12BNO2

Vibrational wavenumbers, cm⁻¹: 29, 58, 76, 104, 117, 147, 204, 280, 309, 325, 377, 417, 449, 529, 551, 608, 637, 679, 687, 816, 859, 877, 918, 947, 949, 1037, 1043, 1047, 1077, 1086, 1100, 1141, 1176, 1208, 1249, 1288, 1319, 1327, 1367, 1437, 1438, 1456, 1466, 1479, 1495, 1522, 1679, 1708, 3019, 3038, 3044, 3086, 3102, 3110, 3133, 3139, 3151, 3232, 3777, 3843
Zero-point energy: 5.007 eV
Entropy at 298.15 K (vibrations below 60 cm^-1 counted as 60): 444.4 J/(mol K)
Rotational constants (GHz): 1.485, 1.123, 0.715

### C=CC/C(CC(=O)O)=N/C, C7H11NO2

Vibrational wavenumbers, cm⁻¹: 30, 40, 70, 77, 94, 143, 196, 277, 313, 341, 409, 454, 530, 554, 573, 635, 686, 764, 840, 904, 920, 945, 951, 971, 1024, 1042, 1094, 1104, 1141, 1170, 1216, 1257, 1276, 1296, 1322, 1335, 1384, 1436, 1455, 1480, 1484, 1501, 1528, 1686, 1720, 1813, 3024, 3049, 3091, 3097, 3114, 3136, 3141, 3156, 3159, 3236, 3764
Zero-point energy: 4.739 eV
Entropy at 298.15 K (vibrations below 60 cm^-1 counted as 60): 444.3 J/(mol K)
Rotational constants (GHz): 1.573, 1.040, 0.693

### C=CC/C(CC(=O)OC)=N\C, C8H13NO2

Vibrational wavenumbers, cm⁻¹: 28, 46, 57, 78, 108, 133, 151, 165, 181, 266, 301, 313, 363, 389, 464, 548, 576, 596, 674, 753, 812, 908, 930, 940, 945, 968, 1023, 1039, 1067, 1083, 1108, 1154, 1178, 1186, 1210, 1229, 1236, 1291, 1325, 1359, 1388, 1434, 1453, 1454, 1479, 1484, 1497, 1499, 1509, 1527, 1687, 1725, 1791, 3022, 3049, 3052, 3067, 3090, 3094, 3126, 3128, 3143, 3149, 3157, 3182, 3238
Zero-point energy: 5.493 eV
Entropy at 298.15 K (vibrations below 60 cm^-1 counted as 60): 475.6 J/(mol K)
Rotational constants (GHz): 1.984, 0.577, 0.521